Calculated geometry (isolated molecules, Å, at the energy minimum)

20
C6H12FN
H 0.51 -0.87 1.94
H 1.70 -1.41 -1.00
H -1.87 0.60 -1.66
H -0.99 1.60 1.02
H -0.59 -2.07 0.30
C 0.16 -0.21 1.14
N -0.87 0.69 -1.59
H 1.69 0.12 -1.87
C 1.23 -0.42 -1.05
H 2.31 0.12 0.78
C 1.35 0.30 0.29
C -0.74 -1.00 0.16
C -0.27 -0.60 -1.24
H -1.80 -0.79 0.32
H 1.25 1.38 0.14
C -0.56 0.95 1.78
F -1.59 0.49 2.60
H -0.53 0.99 -2.50
H 0.12 1.53 2.41
H -0.50 -1.39 -1.97

Structure: N[C@H]1CC[C@@H](CF)C1